Effects of one substituent, computed (isolated molecules, 298.15 K, ±0.02 eV):

**Bond dissociation enthalpy**

| substituent | molecule | product | bond dissociation enthalpy (eV) |
| --- | --- | --- | --- |
| 4-methylphenyl | CC(=O)OC1=CC(c2ccc(C)cc2)C1 | CC(=O)OC1=CC(c2ccc(C)cc2)[CH]1 + [H] | 3.996 |
| 4-chlorophenyl | CC(=O)OC1=CC(c2ccc(Cl)cc2)C1 | CC(=O)OC1=CC(c2ccc(Cl)cc2)[CH]1 + [H] | 3.998 |
| H | CC(=O)OC1=CCC1 | CC(=O)OC1=CC[CH]1 + [H] | 4.001 |
| benzyl | CC(=O)OC1=CC(Cc2ccccc2)C1 | CC(=O)OC1=CC(Cc2ccccc2)[CH]1 + [H] | 4.003 |
| cyano | CC(=O)OC1=CC(C#N)C1 | CC(=O)OC1=CC(C#N)[CH]1 + [H] | 4.039 |

| substituent | molecule | product | bond dissociation enthalpy (eV) |
| --- | --- | --- | --- |
| formyl | O=CCCc1ccncc1 | [CH2]C=O + [CH2]c1ccncc1 | 3.106 |
| carboxy | O=C(O)CCc1ccncc1 | [CH2]C(=O)O + [CH2]c1ccncc1 | 3.256 |
| chloro | ClCCc1ccncc1 | [CH2]Cl + [CH2]c1ccncc1 | 3.347 |
| H | CCc1ccncc1 | [CH3] + [CH2]c1ccncc1 | 3.408 |
| hydroxymethyl | OCCCc1ccncc1 | [CH2]CO + [CH2]c1ccncc1 | 3.437 |

**Deprotonation enthalpy**

| substituent | molecule | product | deprotonation enthalpy (eV) |
| --- | --- | --- | --- |
| nitro | CC(C)(C)CC(=O)NC[N+](=O)[O-] | CC(C)(C)CC(=O)N[CH-][N+](=O)[O-] | 14.934 |
| formyl | CC(C)(C)CC(=O)NCC=O | CC(C)(C)CC(=O)N[CH-]C=O | 15.152 |
| cyano | CC(C)(C)CC(=O)NCC#N | CC(C)(C)CC(=O)N[CH-]C#N | 15.573 |
| methylsulfonyl | CC(C)(C)CC(=O)NCS(C)(=O)=O | CC(C)(C)CC(=O)N[CH-]S(C)(=O)=O | 15.641 |
| carbamoyl | CC(C)(C)CC(=O)NCC(N)=O | CC(C)(C)CC(=O)N[CH-]C(N)=O | 15.718 |